## Proton affinities, calculated (isolated molecules, 298.15 K, from a machine-learned potential, ±2 kJ/mol)

### COc1csc(N(C)C)n1

ion formed	atom	proton affinity (kJ/mol)
COc1csc([NH+](C)C)n1	N	897
C[OH+]c1csc(N(C)C)n1	O	808

### COc1csc(OC)n1

ion formed	atom	proton affinity (kJ/mol)
COc1csc(OC)[nH+]1	N	927
COc1nc([OH+]C)cs1	O	781
COc1csc([OH+]C)n1	O	740

### COc1nc(-c2ccccc2)cs1

ion formed	atom	proton affinity (kJ/mol)
COc1[nH+]c(-c2ccccc2)cs1	N	933
C[OH+]c1nc(-c2ccccc2)cs1	O	742